**Enthalpies of isomers, calculated (isolated molecules, 298.15 K)**

**C9H5NO3 (±0.6 kcal/mol)**

| isomer | enthalpy above the lowest of these (kcal/mol) |
| --- | --- |
| N#Cc1cc(C=O)cc(C(=O)O)c1 | 0.0 |
| O=Cc1ccccc1C#C[N+](=O)[O-] | 126.0 |

**C12H11ClN6O3 (±0.9 kcal/mol)**

| isomer | enthalpy above the lowest of these (kcal/mol) |
| --- | --- |
| CC(=O)c1cnn(/C(=N/O)NC(=O)Nc2ccncc2)c1Cl | 0.0 |
| Cc1nnc(C(=O)OC[C@H](CCl)n2ccnn2)c2ocnc12 | 9.8 |

**C8H14O (±0.19 kcal/mol)**

| isomer | enthalpy above the lowest of these (kcal/mol) |
| --- | --- |
| C=C(C)[C@H]1CC[C@@H]1OC | 0.0 |
| C=C(C)[C@H]1CC[C@H]1OC | 2.2 |

**C17H29NS2 (±0.3 kcal/mol)**

| isomer | enthalpy above the lowest of these (kcal/mol) |
| --- | --- |
| C=C[C@]12CCN(CSC3CCCCC3)[C@@H]1CCCSC2 | 0.0 |
| C=C[C@]12CCN(CSC3CCCCC3)[C@H]1CCCSC2 | 0.5 |

**C8H9NO3 (±0.2 kcal/mol)**

| isomer | enthalpy above the lowest of these (kcal/mol) |
| --- | --- |
| C=C/C=C(/C(=O)[N+](=O)[O-])C1CC1 | 0.0 |
| C=C/C=C(\C(=O)[N+](=O)[O-])C1CC1 | 1.3 |

**C8H12O3 (±0.2 kcal/mol)**

| isomer | enthalpy above the lowest of these (kcal/mol) |
| --- | --- |
| C=CO[C@H](/C=C/OC)[C@H]1CO1 | 0.0 |
| C=CO[C@H](/C=C/OC)[C@@H]1CO1 | 0.1 |
| C=CO[C@H](/C=C\OC)[C@H]1CO1 | 0.3 |
| C=CO[C@H](/C=C\OC)[C@@H]1CO1 | 0.9 |